## Isomers of C8H16O3Si, computed (isolated molecules, 298.15 K, ±0.2 kcal/mol)

isomer	enthalpy above the lowest of these (kcal/mol)
C[Si](C)(C)[C@H]1C(=O)OC[C@@H]1CO	0.0
C[Si](C)(C)[C@H]1C(=O)OC[C@H]1CO	2.0